Bond lengths and angles (computed, isolated molecules, atoms numbered as in the SMILES, hydrogens last):

NCN

bond: length (Å)
N1-C2: 1.455
C2-N3: 1.455
N1-H4: 1.011
N1-H5: 1.011
C2-H6: 1.088
C2-H7: 1.088
N3-H8: 1.011
N3-H9: 1.011

angle: value (degrees)
N1-C2-N3: 119.0

COC(=O)[C@@H]1C[C@@H]1/C=C/CCO

bond: length (Å)
C1-O2: 1.435
O2-C3: 1.337
C3=O4: 1.212
C3-C5: 1.476
C5-C6: 1.502
C6-C7: 1.489
C7-C8: 1.479
C8=C9: 1.333
C9-C10: 1.494
C10-C11: 1.529
C11-O12: 1.412
C7-C5: 1.540
C1-H13: 1.087
C1-H14: 1.084
C1-H15: 1.087
C5-H16: 1.078
C6-H17: 1.079
C6-H18: 1.080
C7-H19: 1.082
C8-H20: 1.086
C9-H21: 1.086
C10-H22: 1.093
C10-H23: 1.091
C11-H24: 1.095
C11-H25: 1.089
O12-H26: 0.965

angle: value (degrees)
C1-O2-C3: 114.5
O2-C3-O4: 123.1
O2-C3-C5: 111.6
O4-C3-C5: 125.2
C3-C5-C6: 117.6
C3-C5-C7: 116.5
C6-C5-C7: 58.6
C5-C6-C7: 62.0
C6-C7-C8: 123.4
C6-C7-C5: 59.5
C8-C7-C5: 119.9
C7-C8-C9: 125.7
C8-C9-C10: 123.9
C9-C10-C11: 111.1

COC(=O)[C@@H]1C[C@@H]1/C=C\CCO

bond: length (Å)
C1-O2: 1.437
O2-C3: 1.349
C3=O4: 1.204
C3-C5: 1.479
C5-C6: 1.499
C6-C7: 1.492
C7-C8: 1.486
C8=C9: 1.336
C9-C10: 1.496
C10-C11: 1.524
C11-O12: 1.416
C7-C5: 1.534
C1-H13: 1.084
C1-H14: 1.086
C1-H15: 1.086
C5-H16: 1.079
C6-H17: 1.079
C6-H18: 1.081
C7-H19: 1.081
C8-H20: 1.082
C9-H21: 1.084
C10-H22: 1.094
C10-H23: 1.092
C11-H24: 1.090
C11-H25: 1.094
O12-H26: 0.961

angle: value (degrees)
C1-O2-C3: 114.1
O2-C3-O4: 123.4
O2-C3-C5: 110.8
O4-C3-C5: 125.7
C3-C5-C6: 118.1
C3-C5-C7: 116.1
C6-C5-C7: 58.9
C5-C6-C7: 61.7
C6-C7-C8: 120.9
C6-C7-C5: 59.4
C8-C7-C5: 120.1
C7-C8-C9: 124.1
C8-C9-C10: 125.6
C9-C10-C11: 112.2

COC(=O)[C@@H]1C[C@H]1/C=C/CCO

bond: length (Å)
C1-O2: 1.432
O2-C3: 1.343
C3=O4: 1.207
C3-C5: 1.477
C5-C6: 1.511
C6-C7: 1.486
C7-C8: 1.481
C8=C9: 1.335
C9-C10: 1.497
C10-C11: 1.525
C11-O12: 1.415
C7-C5: 1.522
C1-H13: 1.087
C1-H14: 1.087
C1-H15: 1.084
C5-H16: 1.079
C6-H17: 1.079
C6-H18: 1.079
C7-H19: 1.083
C8-H20: 1.086
C9-H21: 1.086
C10-H22: 1.091
C10-H23: 1.093
C11-H24: 1.095
C11-H25: 1.088
O12-H26: 0.961

angle: value (degrees)
C1-O2-C3: 114.3
O2-C3-O4: 123.5
O2-C3-C5: 111.5
O4-C3-C5: 124.9
C3-C5-C6: 117.2
C3-C5-C7: 116.6
C6-C5-C7: 58.7
C5-C6-C7: 61.0
C6-C7-C8: 122.3
C6-C7-C5: 60.3
C8-C7-C5: 118.4
C7-C8-C9: 125.3
C8-C9-C10: 124.2
C9-C10-C11: 110.9